Conformers of CP(C)[C@@]12CCCS[C@@H]1CCCS2 (computed, isolated molecules, atoms numbered as in the SMILES, hydrogens last, machine-learned potential, ±0.1 kcal/mol)

conformer  shape                                                                                                                               energy above the lowest (kcal/mol)
1          C1-P2-C4-C5 -157°; P2 on C4 axial; S13 on C4 equatorial; C10 on C9 axial; P2 on C4 equatorial; C5 on C4 axial; S8 on C9 equatorial  0.00
2          C1-P2-C4-C5 39°                                                                                                                     1.92
3          C1-P2-C4-C5 176°                                                                                                                    2.65
4          C1-P2-C4-C5 -63°                                                                                                                    2.65